# Calculated enthalpies of homolysis (gas phase, 298.15 K, from a machine-learned potential, ±0.4 kcal/mol)

## CC#CC=N

bond	radicals formed	enthalpy of homolysis (kcal/mol)
C-C	methyl radical, [CH3] + [C]#CC=N	126.5
C-C	[C]#CC + [CH]=N	123.1
C-H	[CH2]C#CC=N + hydrogen atom, [H]	89.2
C-H	CC#C[C]=N + hydrogen atom, [H]	92.8
N-H	CC#CC=[N] + hydrogen atom, [H]	92.0

## CC(=O)CC=N

bond	radicals formed	enthalpy of homolysis (kcal/mol)
C-C	methyl radical, [CH3] + N=CC[C]=O	85.0
C-C	acetyl radical, C[C]=O + [CH2]C=N	72.6
C-C	[CH2]C(C)=O + [CH]=N	82.9
C-H	[CH2]C(=O)CC=N + hydrogen atom, [H]	96.4
C-H	CC(=O)[CH]C=N + hydrogen atom, [H]	85.8
C-H	CC(=O)C[C]=N + hydrogen atom, [H]	95.9
N-H	CC(=O)CC=[N] + hydrogen atom, [H]	90.2

## CC(=O)OC=N

bond	radicals formed	enthalpy of homolysis (kcal/mol)
C-C	methyl radical, [CH3] + N=CO[C]=O	94.4
C-O	acetyl radical, C[C]=O + N=C[O]	87.4
C-O	CC([O])=O + [CH]=N	93.1
C-H	[CH2]C(=O)OC=N + hydrogen atom, [H]	98.4
C-H	CC(=O)O[C]=N + hydrogen atom, [H]	102.2
N-H	CC(=O)OC=[N] + hydrogen atom, [H]	98.0

## CC(C)C=N

bond	radicals formed	enthalpy of homolysis (kcal/mol)
C-C	methyl radical, [CH3] + C[CH]C=N	76.8
C-C	isopropyl radical, C[CH]C + [CH]=N	87.4
C-H	[CH2]C(C)C=N + hydrogen atom, [H]	101.8
C-H	C[C](C)C=N + hydrogen atom, [H]	84.2
C-H	CC(C)[C]=N + hydrogen atom, [H]	95.6
N-H	CC(C)C=[N] + hydrogen atom, [H]	89.4

## CC=N

bond	radicals formed	enthalpy of homolysis (kcal/mol)
C-C	methyl radical, [CH3] + [CH]=N	89.3
C-H	[CH2]C=N + hydrogen atom, [H]	91.2
C-H	C[C]=N + hydrogen atom, [H]	94.9
N-H	CC=[N] + hydrogen atom, [H]	89.1

## COC(=O)C=N

bond	radicals formed	enthalpy of homolysis (kcal/mol)
C-O	methyl radical, [CH3] + N=CC([O])=O	90.2
C-O	methoxy radical, C[O] + N=C[C]=O	102.1
C-C	CO[C]=O + [CH]=N	90.0
C-H	[CH2]OC(=O)C=N + hydrogen atom, [H]	99.6
C-H	COC(=O)[C]=N + hydrogen atom, [H]	98.8
N-H	COC(=O)C=[N] + hydrogen atom, [H]	92.9